**Electron affinities of radicals (computed, isolated molecules, 298.15 K, ±2 kJ/mol)**

| radical | anion | electron affinity (kJ/mol) |
| --- | --- | --- |
| OCCC1[N]CCN1 | OCCC1[N-]CCN1 | 141 |
| OCCC1[N]CCCO1 | OCCC1[N-]CCCO1 | 180 |
| [O]CCC1NCCCO1 | [O-]CCC1NCCCO1 | 207 |
| [O]CCC1NCCN1 | [O-]CCC1NCCN1 | 218 |